# Proton affinity by substituent (calculated, gas phase, 298.15 K, machine-learned potential, ±2 kJ/mol)

substituent      molecule                        product                        proton affinity (kJ/mol)
amino            Nc1ccc(C=O)cn1                  Nc1ccc(C=O)c[nH+]1             919.3
tert-butyl       CC(C)(C)c1ccc(C=O)cn1           CC(C)(C)c1ccc(C=O)c[nH+]1      935.6
H                O=Cc1cccnc1 (3-formylpyridine)  O=Cc1ccc[nH+]c1                902.8
benzyl           O=Cc1ccc(Cc2ccccc2)nc1          O=Cc1ccc(Cc2ccccc2)[nH+]c1     943.8
hydroxymethyl    O=Cc1ccc(CO)nc1                 O=Cc1ccc(CO)[nH+]c1            926.3
isopropyl        CC(C)c1ccc(C=O)cn1              CC(C)c1ccc(C=O)c[nH+]1         927.1
cyclopropyl      O=Cc1ccc(C2CC2)nc1              O=Cc1ccc(C2CC2)[nH+]c1         921.1
aminomethyl      NCc1ccc(C=O)cn1                 NCc1ccc(C=O)c[nH+]1            954.1
formyl           O=Cc1ccc(C=O)nc1                O=Cc1ccc(C=O)[nH+]c1           887.7
methoxy          COc1ccc(C=O)cn1                 COc1ccc(C=O)c[nH+]1            903.5
phenyl           O=Cc1ccc(-c2ccccc2)nc1          O=Cc1ccc(-c2ccccc2)[nH+]c1     930.8
methoxycarbonyl  COC(=O)c1ccc(C=O)cn1            COC(=O)c1ccc(C=O)c[nH+]1       919.6
acetyl           CC(=O)c1ccc(C=O)cn1             CC(=O)c1ccc(C=O)c[nH+]1        905.5
hydroxy          O=Cc1ccc(O)nc1                  O=Cc1ccc(O)[nH+]c1             882.7
nitro            O=Cc1ccc([N+](=O)[O-])nc1       O=Cc1ccc([N+](=O)[O-])[nH+]c1  850.7
cyano            N#Cc1ccc(C=O)cn1                N#Cc1ccc(C=O)c[nH+]1           849.4
carbamoyl        NC(=O)c1ccc(C=O)cn1             NC(=O)c1ccc(C=O)c[nH+]1        896.3
acetoxy          CC(=O)Oc1ccc(C=O)cn1            CC(=O)Oc1ccc(C=O)c[nH+]1       915.8
ethyl            CCc1ccc(C=O)cn1                 CCc1ccc(C=O)c[nH+]1            923.6
mercapto         O=Cc1ccc(S)nc1                  O=Cc1ccc(S)[nH+]c1             892.5